Computed conformers (isolated molecules, atoms numbered as in the SMILES, hydrogens last, machine-learned potential, ±0.4 kJ/mol)

COc1cnnc(/N=C/c2ccccc2)c1

conformer	shape	energy above the lowest (kJ/mol)
1	C1-O2-C3-C4 -179°; N6-C7-N8-C9 -33°; N8-C9-C10-C11 178°	0.0
2	C1-O2-C3-C4 0°; N6-C7-N8-C9 33°; N8-C9-C10-C11 -177°	4.3

COc1cnnc(/N=C\c2ccccc2)c1

conformer	shape	energy above the lowest (kJ/mol)
1	C1-O2-C3-C4 -179°; N6-C7-N8-C9 -63°; N8-C9-C10-C11 -23°	0.0
2	C1-O2-C3-C4 179°; N6-C7-N8-C9 -99°; N8-C9-C10-C11 -152°	0.2
3	C1-O2-C3-C4 179°; N6-C7-N8-C9 -100°; N8-C9-C10-C11 -151°	0.2
4	C1-O2-C3-C4 1°; N6-C7-N8-C9 -62°; N8-C9-C10-C11 -24°	4.1
5	C1-O2-C3-C4 1°; N6-C7-N8-C9 100°; N8-C9-C10-C11 -32°	4.5

COC[C@H](C)C(N)=O

conformer	shape	energy above the lowest (kJ/mol)
1	C1-O2-C3-C4 -179°; O2-C3-C4-C5 -165°; C3-C4-C6-N7 -55°; C4-C6-N7-H18 14°; hydrogen bond N7-H···O2 2.05 Å	0.0
2	C1-O2-C3-C4 -179°; O2-C3-C4-C5 56°; C3-C4-C6-N7 33°; C4-C6-N7-H18 7°; hydrogen bond N7-H···O2 2.03 Å	1.9
3	C1-O2-C3-C4 179°; O2-C3-C4-C5 -63°; C3-C4-C6-N7 -130°; C4-C6-N7-H18 0°	8.2